Isomers (calculated, gas phase, 298.15 K):

C8H14ClNO (±0.9 kJ/mol):

isomer: relative enthalpy (kJ/mol)
CC(C)[C@H]1C[C@@H](Cl)N(C=O)C1: 9
CC(C)[C@H]1C[C@H](Cl)N(C=O)C1: 0

C11H11NO6 (±3 kJ/mol):

O=C(Cc1ccc([N+](=O)[O-])cc1)C[C@H](O)C(=O)O: 42
O=C(O)CC(=O)C[C@H](O)c1ccc([N+](=O)[O-])cc1: 41
O=C(O)CCC(=O)[C@H](O)c1ccc([N+](=O)[O-])cc1: 32
CC(=O)O[C@H](Cc1ccc([N+](=O)[O-])cc1)C(=O)O: 0

C9H13NO3 (±2 kJ/mol):

C=C[C@H](C=O)OC/C=C\NC(C)=O: 140
CO[C@](O)(CCO)c1ccncc1: 51
CC(=O)N[C@H]1C[C@@H](C2CC2)OC1=O: 0